**Bonds broken and formed (computed, isolated molecules, 298.15 K, bond dissociation enthalpies in kJ/mol, from a machine-learned potential, ±2 kJ/mol)**

OCCNC(=S)Nc1ccco1 + chlorine, ClCl → hydrogen chloride, Cl + OCCNC(=S)Nc1cc(Cl)co1; broken H-C in OCCNC(=S)Nc1ccco1 502, Cl-Cl in chlorine, ClCl 242; formed H-Cl in hydrogen chloride, Cl 431, C-Cl in OCCNC(=S)Nc1cc(Cl)co1 421; ΔH 744 - 852 = -108 kJ/mol

OC(c1ccccc1)C(F)(F)F + hydrogen sulfide, S → OC(S)C(F)(F)F + benzene, c1ccccc1; broken C-C in OC(c1ccccc1)C(F)(F)F 415, S-H in hydrogen sulfide, S 380; formed C-S in OC(S)C(F)(F)F 293, C-H in benzene, c1ccccc1 471; ΔH 795 - 764 = 31 kJ/mol

NCSCO + hydrogen chloride, Cl → OCSCCl + ammonia, N; broken C-N in NCSCO 343, Cl-H in hydrogen chloride, Cl 431; formed C-Cl in OCSCCl 322, N-H in ammonia, N 449; ΔH 774 - 771 = 3 kJ/mol